# Conformers (computed, isolated molecules, atoms numbered as in the SMILES, hydrogens last, ±0.1 kcal/mol)

## Clc1ccc(/N=C/c2cccc(Cl)n2)cn1

conformer: shape | ΔE (kcal/mol)
1: C4-C5-N6-C7 -140°; N6-C7-C8-C9 0° | 0.00
2: C4-C5-N6-C7 -139°; N6-C7-C8-C9 -179° | 4.11

## Clc1ccc(/N=C\c2cccc(Cl)n2)cn1

1: C4-C5-N6-C7 -123°; N6-C7-C8-C9 32° | 0.00
2: C4-C5-N6-C7 67°; N6-C7-C8-C9 30° | 0.20
3: C4-C5-N6-C7 -63°; N6-C7-C8-C9 -34° | 0.22
4: C4-C5-N6-C7 -118°; N6-C7-C8-C9 -157° | 0.91

## CP(C)C(=O)CC(=O)CC#N

1: C1-P2-C4-O5 -31°; P2-C4-C6-C7 -171°; C4-C6-C7-O8 -123°; C6-C7-C9-C10 20° | 0.00
2: C1-P2-C4-O5 133°; P2-C4-C6-C7 102°; C4-C6-C7-O8 -135°; C6-C7-C9-C10 -88° | 1.32
3: C1-P2-C4-O5 133°; P2-C4-C6-C7 -170°; C4-C6-C7-O8 -118°; C6-C7-C9-C10 32° | 1.37
4: C1-P2-C4-O5 -119°; P2-C4-C6-C7 -132°; C4-C6-C7-O8 100°; C6-C7-C9-C10 -53° | 1.50

## Oc1cc2ccc(Cc3ccccc3)cc2o1

1: H18-O1-C2-C3 179°; C6-C7-C8-C9 -155°; C7-C8-C9-C10 73° | 0.00
2: H18-O1-C2-C3 -180°; C6-C7-C8-C9 52°; C7-C8-C9-C10 -119° | 0.09
3: H18-O1-C2-C3 -179°; C6-C7-C8-C9 112°; C7-C8-C9-C10 -66° | 0.11
4: H18-O1-C2-C3 180°; C6-C7-C8-C9 -66°; C7-C8-C9-C10 -64° | 0.14
5: H18-O1-C2-C3 1°; C6-C7-C8-C9 54°; C7-C8-C9-C10 58° | 0.98

## CC(C)(C)c1nc(B(O)O)cn1CN

1: C1-C2-C5-N6 -111°; N6-C7-B8-O9 -1°; C7-B8-O9-H24 0°; C7-B8-O10-H25 -180°; C11-N12-C13-N14 -80° | 0.00
2: C1-C2-C5-N6 6°; N6-C7-B8-O9 180°; C7-B8-O9-H24 -180°; C7-B8-O10-H25 0°; C11-N12-C13-N14 -84° | 2.47
3: C1-C2-C5-N6 -30°; N6-C7-B8-O9 1°; C7-B8-O9-H24 180°; C7-B8-O10-H25 -180°; C11-N12-C13-N14 -109° | 10.38

## COc1cccc(Cl)c1CN[C@H]1C[C@H](/C=N\O)N[C@H]2CCN[C@H]12

1: C1-O2-C3-C4 -2°; C7-C9-C10-N11 -74°; C9-C10-N11-C12 -66°; C10-N11-C12-C13 157°; C13-C14-C15-N16 71°; N11 on C12 equatorial; C15 on C14 axial; C20 on C19 equatorial; N22 on C23 equatorial | 0.00
2: C1-O2-C3-C4 0°; C7-C9-C10-N11 102°; C9-C10-N11-C12 180°; C10-N11-C12-C13 79°; C13-C14-C15-N16 71°; N11 on C12 equatorial; C15 on C14 axial; C20 on C19 equatorial; N22 on C23 equatorial | 1.03
3: C1-O2-C3-C4 2°; C7-C9-C10-N11 94°; C9-C10-N11-C12 -166°; C10-N11-C12-C13 -50°; C13-C14-C15-N16 171°; N11 on C12 equatorial; C15 on C14 axial; C20 on C19 equatorial; N22 on C23 equatorial; hydrogen bond N18-H···O17 2.28 Å | 1.39
4: C1-O2-C3-C4 -4°; C7-C9-C10-N11 -75°; C9-C10-N11-C12 -76°; C10-N11-C12-C13 88°; C13-C14-C15-N16 82°; N11 on C12 equatorial; C15 on C14 axial; C20 on C19 equatorial; N22 on C23 equatorial | 1.66